Reaction enthalpies from bond strengths, computed (gas phase, 298.15 K, bond dissociation enthalpies in kJ/mol, from a machine-learned potential, ±2 kJ/mol):

CS(=O)(=O)COCOCB(O)O + hydrogen chloride, Cl -> CS(=O)(=O)CCl + OCOCB(O)O; broken C-O in CS(=O)(=O)COCOCB(O)O 361.6, Cl-H in hydrogen chloride, Cl 431.1; formed C-Cl in CS(=O)(=O)CCl 344.8, O-H in OCOCB(O)O 439.4; ΔH 792.7 - 784.2 = 8.5 kJ/mol

N#CCC(=O)c1ccc(C#N)cc1 + hydrogen chloride, Cl -> N#Cc1ccc(Cl)cc1 + N#CCC=O; broken C-C in N#CCC(=O)c1ccc(C#N)cc1 411.8, Cl-H in hydrogen chloride, Cl 431.1; formed C-Cl in N#Cc1ccc(Cl)cc1 404.0, C-H in N#CCC=O 379.7; ΔH 842.9 - 783.7 = 59.2 kJ/mol

Cc1ccc(CC(=O)c2cccs2)cc1 + hydrogen chloride, Cl -> O=C(Cl)c1cccs1 + Cc1ccc(C)cc1; broken C-C in Cc1ccc(CC(=O)c2cccs2)cc1 301.1, Cl-H in hydrogen chloride, Cl 431.1; formed C-Cl in O=C(Cl)c1cccs1 348.1, C-H in Cc1ccc(C)cc1 373.4; ΔH 732.2 - 721.5 = 10.7 kJ/mol